Computed proton affinities (isolated molecules, 298.15 K, ±2 kJ/mol)

**N#Cc1ccc(C2CCO2)cc1**

{"ion_formed": "[NH+]#Cc1ccc(C2CCO2)cc1", "atom": "N", "proton_affinity_kj_per_mol": 825.3}
{"ion_formed": "N#Cc1ccc(C2CC[OH+]2)cc1", "atom": "O", "proton_affinity_kj_per_mol": 815.6}

**C=CC(OC(C)=O)C(F)F**

{"ion_formed": "C=CC(OC(C)=[OH+])C(F)F", "atom": "O", "proton_affinity_kj_per_mol": 817.5}

**C[Si](C)(C)CSSCOc1ccccc1**

{"ion_formed": "C[Si](C)(C)C[SH+]SCOc1ccccc1", "atom": "S", "proton_affinity_kj_per_mol": 852.2}
{"ion_formed": "C[Si](C)(C)CS[SH+]COc1ccccc1", "atom": "S", "proton_affinity_kj_per_mol": 830.2}
{"ion_formed": "C[Si](C)(C)CSSC[OH+]c1ccccc1", "atom": "O", "proton_affinity_kj_per_mol": 827.0}